Calculated conformers (isolated molecules, atoms numbered as in the SMILES, hydrogens last, machine-learned potential, ±0.4 kJ/mol)

CC(=O)N/C(C)=N/O:

conformer  shape                                                    energy above the lowest (kJ/mol)
1          C1-C2-N4-C5 177°; C2-N4-C5-C6 5°; C5-N7-O8-H16 180°      0.0
2          C1-C2-N4-C5 0°; C2-N4-C5-C6 180°; C5-N7-O8-H16 -180°     6.6
3          C1-C2-N4-C5 -10°; C2-N4-C5-C6 50°; C5-N7-O8-H16 178°     13.5
4          C1-C2-N4-C5 177°; C2-N4-C5-C6 -177°; C5-N7-O8-H16 -180°  22.9

CC(=O)N/C(C)=N\O:

conformer  shape                                                 energy above the lowest (kJ/mol)
1          C1-C2-N4-C5 178°; C2-N4-C5-C6 0°; C5-N7-O8-H16 -180°  0.0
2          C1-C2-N4-C5 1°; C2-N4-C5-C6 -1°; C5-N7-O8-H16 180°    16.2

CC(=O)N/C(C[N+](=O)[O-])=N/O:

conformer  shape                                                                                                                         energy above the lowest (kJ/mol)
1          C1-C2-N4-C5 179°; C2-N4-C5-C6 -14°; N4-C5-C6-N7 -93°; C5-C6-N7-O8 20°; C5-N10-O11-H18 -180°                                   0.0
2          C1-C2-N4-C5 -11°; C2-N4-C5-C6 165°; N4-C5-C6-N7 68°; C5-C6-N7-O8 115°; C5-N10-O11-H18 178°; hydrogen bond N4-H···O9 2.18 Å    12.4
3          C1-C2-N4-C5 -13°; C2-N4-C5-C6 54°; N4-C5-C6-N7 -122°; C5-C6-N7-O8 -157°; C5-N10-O11-H18 -178°                                 17.4
4          C1-C2-N4-C5 178°; C2-N4-C5-C6 170°; N4-C5-C6-N7 56°; C5-C6-N7-O8 -71°; C5-N10-O11-H18 -180°; hydrogen bond N4-H···O8 2.07 Å   19.0
5          C1-C2-N4-C5 -179°; C2-N4-C5-C6 161°; N4-C5-C6-N7 60°; C5-C6-N7-O8 112°; C5-N10-O11-H18 -179°; hydrogen bond N4-H···O9 2.09 Å  19.1

CC(=O)N/C(C[N+](=O)[O-])=N\O:

conformer  shape                                                                                         energy above the lowest (kJ/mol)
1          C1-C2-N4-C5 -178°; C2-N4-C5-C6 -1°; N4-C5-C6-N7 69°; C5-C6-N7-O8 -171°; C5-N10-O11-H18 -179°  0.0
2          C1-C2-N4-C5 179°; C2-N4-C5-C6 0°; N4-C5-C6-N7 -69°; C5-C6-N7-O8 171°; C5-N10-O11-H18 178°     0.4
3          C1-C2-N4-C5 177°; C2-N4-C5-C6 -2°; N4-C5-C6-N7 -178°; C5-C6-N7-O8 89°; C5-N10-O11-H18 179°    12.9
4          C1-C2-N4-C5 179°; C2-N4-C5-C6 0°; N4-C5-C6-N7 -180°; C5-C6-N7-O8 -90°; C5-N10-O11-H18 -180°   13.1
5          C1-C2-N4-C5 7°; C2-N4-C5-C6 2°; N4-C5-C6-N7 72°; C5-C6-N7-O8 9°; C5-N10-O11-H18 -179°         25.9